**Reaction enthalpies from bond strengths (computed, isolated molecules, 298.15 K, bond dissociation enthalpies in kcal/mol, machine-learned potential, ±0.5 kcal/mol)**

CCCC(=O)N(C)CC + hydrogen peroxide, OO → water, O + CCN(C)C(=O)CCCO; broken H-C in CCCC(=O)N(C)CC 101.3, O-O in hydrogen peroxide, OO 50.1; formed H-O in water, O 118.6, C-O in CCN(C)C(=O)CCCO 96.5; ΔH 151.4 - 215.1 = -63.7 kcal/mol